Electron affinities of radicals, calculated (gas phase, 298.15 K, ±0.5 kcal/mol)

radical                 anion                    electron affinity (kcal/mol)
C#CC1C[C](C(C)=O)CO1    C#CC1C[C-](C(C)=O)CO1    41.7
C#CC1CC(C([CH2])=O)CO1  C#CC1CC(C([CH2-])=O)CO1  51.9
[C]#CC1CC(C(C)=O)CO1    [C-]#CC1CC(C(C)=O)CO1    76.6
COS([O])(=O)=O          COS(=O)(=O)[O-]          109.5